**Calculated vibrations (isolated molecules, harmonic)**

O=C(O)CNc1cccc(Cl)c1, C8H8ClNO2

Vibrational wavenumbers, cm⁻¹: 47, 53, 81, 139, 187, 198, 240, 295, 364, 416, 444, 466, 533, 558, 583, 589, 651, 662, 694, 713, 783, 853, 881, 898, 950, 982, 1008, 1034, 1096, 1121, 1163, 1183, 1198, 1249, 1282, 1313, 1330, 1355, 1420, 1467, 1500, 1514, 1550, 1626, 1655, 1824, 2987, 3060, 3180, 3199, 3216, 3224, 3596, 3774
Zero-point energy: 4.115 eV
Entropy at 298.15 K (vibrations below 60 cm^-1 counted as 60): 440.1 J/(mol K)
Rotational constants (GHz): 1.636, 0.363, 0.299

O=C(O)CNc1cccc([N+](=O)[O-])c1, C8H8N2O4

Vibrational wavenumbers, cm⁻¹: 38, 53, 56, 76, 138, 171, 192, 240, 266, 355, 396, 433, 450, 523, 533, 549, 557, 594, 650, 662, 687, 697, 751, 809, 837, 879, 909, 915, 976, 993, 1011, 1034, 1098, 1117, 1164, 1185, 1198, 1251, 1288, 1310, 1334, 1369, 1386, 1426, 1478, 1502, 1518, 1553, 1592, 1633, 1676, 1824, 2993, 3063, 3181, 3206, 3240, 3246, 3598, 3773
Zero-point energy: 4.441 eV
Entropy at 298.15 K (vibrations below 60 cm^-1 counted as 60): 468.6 J/(mol K)
Rotational constants (GHz): 1.399, 0.326, 0.265